Computed geometry and vibrations (isolated molecules, Å, at the energy minimum):

CO[C@H]1CO[C@H](C(C)C)C1, C8H16O2

26
C8H16O2
C 2.588 2.454 -0.599
O 1.186 2.365 -0.495
C 0.771 1.609 0.629
C -0.730 1.863 0.828
O -1.371 0.598 0.822
C -0.586 -0.246 -0.017
C -1.013 -1.686 0.181
C -0.135 -2.619 -0.646
C -2.482 -1.867 -0.176
C 0.841 0.097 0.392
H 2.807 3.064 -1.470
H 3.053 1.473 -0.727
H 3.016 2.928 0.290
H 1.361 1.914 1.498
H -0.968 2.353 1.769
H -1.079 2.480 -0.004
H -0.746 0.041 -1.068
H -0.875 -1.913 1.242
H 0.913 -2.558 -0.354
H -0.458 -3.652 -0.523
H -0.207 -2.373 -1.707
H -2.800 -2.893 0.006
H -2.643 -1.649 -1.234
H -3.111 -1.198 0.407
H 1.584 -0.159 -0.361
H 1.082 -0.427 1.318

Vibrational wavenumbers, cm⁻¹: 32, 87, 115, 132, 165, 212, 225, 246, 278, 314, 373, 406, 423, 474, 497, 627, 714, 847, 860, 908, 933, 938, 969, 990, 1002, 1026, 1092, 1106, 1125, 1156, 1168, 1179, 1188, 1208, 1216, 1241, 1268, 1277, 1326, 1329, 1354, 1359, 1373, 1403, 1412, 1419, 1428, 1474, 1482, 1496, 1499, 1502, 1512, 1514, 1518, 1522, 2957, 2998, 3021, 3026, 3029, 3032, 3033, 3054, 3057, 3100, 3105, 3116, 3122, 3125, 3135, 3140
Zero-point energy: 147.2 kcal/mol
Entropy at 298.15 K (vibrations below 60 cm^-1 counted as 60): 431.2 J/(mol K)
Rotational constants (GHz): 2.532, 0.762, 0.636

CC1(CCl)OCCO1, C5H9ClO2

17
C5H9ClO2
C 0.482 -1.634 -0.717
C 0.154 -0.180 -0.440
C 0.372 0.648 -1.697
Cl -0.089 2.349 -1.483
O -1.186 -0.097 0.007
C -1.202 0.651 1.219
C 0.186 0.398 1.768
O 0.973 0.340 0.587
H 1.498 -1.729 -1.096
H 0.395 -2.198 0.209
H -0.216 -2.046 -1.444
H -0.231 0.249 -2.507
H 1.424 0.627 -1.969
H -1.999 0.262 1.846
H -1.364 1.709 1.012
H 0.570 1.200 2.392
H 0.234 -0.550 2.311

Vibrational wavenumbers, cm⁻¹: 89, 107, 185, 223, 231, 322, 342, 385, 561, 636, 650, 790, 816, 853, 920, 949, 954, 970, 1087, 1093, 1118, 1158, 1188, 1229, 1259, 1264, 1294, 1337, 1381, 1394, 1412, 1467, 1492, 1494, 1520, 1529, 3031, 3052, 3065, 3095, 3128, 3137, 3140, 3142, 3163
Zero-point energy: 88.1 kcal/mol
Entropy at 298.15 K (vibrations below 60 cm^-1 counted as 60): 371.5 J/(mol K)
Rotational constants (GHz): 2.463, 1.520, 1.217

CC(=O)CNC(=O)[C@H](N)F, C5H9FN2O2

19
C5H9FN2O2
C 0.012 -3.322 1.094
C -0.473 -1.928 0.814
O -1.545 -1.517 1.198
C 0.459 -1.046 0.014
N -0.116 0.259 -0.144
C 0.458 1.160 -0.967
O 1.502 0.969 -1.561
C -0.273 2.495 -1.072
N 0.282 3.430 -0.181
F -1.648 2.267 -0.828
H -0.742 -3.870 1.648
H 0.938 -3.283 1.668
H 0.234 -3.835 0.158
H 0.650 -1.512 -0.957
H 1.427 -0.994 0.517
H -1.055 0.397 0.196
H -0.201 2.855 -2.094
H -0.126 4.346 -0.285
H 0.219 3.129 0.780

Vibrational wavenumbers, cm⁻¹: 10, 30, 49, 84, 98, 164, 231, 266, 293, 364, 397, 433, 464, 534, 594, 613, 652, 759, 784, 836, 866, 934, 969, 1010, 1093, 1123, 1182, 1217, 1248, 1254, 1270, 1341, 1387, 1410, 1444, 1473, 1486, 1494, 1557, 1674, 1759, 1784, 3032, 3049, 3062, 3119, 3137, 3170, 3542, 3602, 3640
Zero-point energy: 94.3 kcal/mol
Entropy at 298.15 K (vibrations below 60 cm^-1 counted as 60): 444.7 J/(mol K)
Rotational constants (GHz): 2.659, 0.655, 0.567

COC(=O)c1c[nH]c(NC(C)=O)n1, C7H9N3O3

22
C7H9N3O3
C -1.037 -2.883 -3.508
O -0.593 -2.017 -2.460
C -1.581 -1.377 -1.827
O -2.752 -1.499 -2.104
C -1.091 -0.507 -0.751
C -1.892 0.260 0.052
N -1.038 0.898 0.914
C 0.211 0.486 0.588
N 1.351 0.923 1.249
C 1.362 1.799 2.296
C 2.720 2.128 2.852
O 0.337 2.285 2.748
N 0.239 -0.359 -0.405
H -0.135 -3.315 -3.926
H -1.685 -3.659 -3.109
H -1.580 -2.320 -4.262
H -2.957 0.393 0.073
H -1.223 1.550 1.661
H 2.211 0.538 0.900
H 2.881 3.199 2.754
H 2.726 1.885 3.911
H 3.526 1.595 2.353

Vibrational wavenumbers, cm⁻¹: 7, 52, 60, 95, 107, 124, 159, 192, 222, 301, 325, 352, 373, 432, 515, 526, 615, 621, 630, 708, 734, 773, 799, 824, 824, 961, 973, 1023, 1039, 1050, 1061, 1106, 1183, 1186, 1227, 1253, 1281, 1376, 1381, 1409, 1462, 1479, 1480, 1496, 1505, 1508, 1536, 1599, 1650, 1739, 1770, 3062, 3064, 3144, 3148, 3153, 3178, 3298, 3599, 3652
Zero-point energy: 106.4 kcal/mol
Entropy at 298.15 K (vibrations below 60 cm^-1 counted as 60): 475.0 J/(mol K)
Rotational constants (GHz): 2.657, 0.344, 0.306

C=C(C)/N=C/C=C\[S@](C)=O, C7H11NOS

21
C7H11NOS
C -0.595 1.049 3.693
C -0.386 1.063 2.369
C 0.111 2.277 1.642
N -0.657 -0.135 1.682
C -0.477 -0.168 0.410
C -0.770 -1.421 -0.272
C -0.633 -1.694 -1.579
S -0.140 -0.588 -2.870
C 1.295 -1.548 -3.379
O 0.379 0.677 -2.302
H -0.953 0.148 4.169
H -0.413 1.925 4.298
H -0.599 2.601 0.880
H 1.057 2.077 1.137
H 0.260 3.094 2.343
H -0.123 0.669 -0.182
H -1.143 -2.206 0.375
H -0.918 -2.666 -1.968
H 0.980 -2.544 -3.685
H 1.990 -1.592 -2.543
H 1.737 -1.018 -4.219

Vibrational wavenumbers, cm⁻¹: 37, 42, 85, 136, 184, 200, 226, 246, 255, 310, 331, 357, 447, 478, 542, 544, 635, 687, 717, 734, 761, 865, 916, 953, 977, 990, 993, 999, 1026, 1066, 1090, 1127, 1235, 1309, 1329, 1347, 1390, 1405, 1435, 1455, 1472, 1491, 1500, 1606, 1642, 1687, 3037, 3047, 3100, 3139, 3151, 3157, 3162, 3162, 3163, 3175, 3262
Zero-point energy: 105.5 kcal/mol
Entropy at 298.15 K (vibrations below 60 cm^-1 counted as 60): 444.6 J/(mol K)
Rotational constants (GHz): 2.825, 0.492, 0.441